**Computed reaction energies (gas phase, 298.15 K, from a machine-learned potential, ±3 kJ/mol)**

| reaction | type | ΔH (kJ/mol) | Gibbs energy of reaction (kJ/mol) |
| --- | --- | --- | --- |
| ONc1ccccc1 + O[N+](=O)[O-] (nitric acid) = O=[N+]([O-])c1ccccc1NO + O (water) | nitration of the aromatic ring with nitric acid | -128.1 | -120.2 |
| ONc1ccccc1 + O[N+](=O)[O-] (nitric acid) = O=[N+]([O-])c1ccc(NO)cc1 + O (water) | nitration of the aromatic ring with nitric acid | -132.8 | -127.0 |
| N#CCCC(N)(O)F + C (methane) = CC(N)(O)F + CCC#N | exchange of groups with methane | 9.4 | -1.3 |
| N#CCCC(N)(O)F = N#CCC=C(N)F + O (water) | loss of water | 94.2 | 43.4 |